Calculated isomers (isolated molecules, 298.15 K)

C6H8FNO (±1.7 kJ/mol)

isomer: enthalpy above the lowest of these (kJ/mol)
CN(C)c1ccc(F)o1: 149
CC#CCC(=N)OCF: 198
NC(=O)C1=CCC[C@H]1F: 0
C#CCC(=O)NCCF: 156
N#CC[C@H](O)/C=C/CF: 120
C#CC[C@H](F)NC(C)=O: 129
CC#C/C(CCF)=N\O: 330
CC(C)c1nc(F)co1: 64

C13H14OS (±1 kJ/mol)

CC(=O)C[C@@H]1C=C[C@H](c2cccs2)C=C1: 0
CC(=O)C[C@@H]1C=C[C@@H](c2cccs2)C=C1: 2

C10H14O3 (±1 kJ/mol)

C=CCC(=C)CO/C=C/OC(C)=O: 1
C=CCC(=C)CO/C=C\OC(C)=O: 0

C16H20O2 (±1.2 kJ/mol)

C=C[C@H](OC/C=C\CC(C)=O)c1ccc(C)cc1: 2
C=C[C@H](OC/C=C/CC(C)=O)c1ccc(C)cc1: 0

C6H10O5S (±2 kJ/mol)

C=CCOC(=O)COS(C)(=O)=O: 85
CO[C@H](O)/C=C/C(=O)S(C)(=O)=O: 169
CS(=O)(=O)C[C@H](C=O)CC(=O)O: 0
COC(=O)/C=C(\O)CS(C)(=O)=O: 24

C6H10BrNO3S (±2 kJ/mol)

CS(=O)(=O)[C@]1(/C=N/O)CC[C@H]1Br: 263
CS(=O)(=O)[C@H]1CCN(Br)C(=O)C1: 90
CS(=O)(=O)N1CC[C@H](Br)CC1=O: 0

C11H13NSi (±2 kJ/mol)

[SiH3][C@@H]1C=C[C@H](c2ccncc2)C=C1: 94
C=C(C)C[SiH2]c1ccc(C#N)cc1: 30
C=CCC[SiH2]c1ccc(C#N)cc1: 50
C=CC[SiH2]Cc1ccc(C#N)cc1: 29
[SiH3]c1ccc(Cc2ccccc2)[nH]1: 0

C11H14O (±2 kJ/mol)

C/C=C(\O)Cc1ccc(C)cc1: 40
CO[C@H](c1ccccc1)C1CC1: 146
CC#C[C@@H]1C=C[C@H](CCO)C=C1: 270
CO[C@H]1CCCc2ccccc21: 35
CC(=O)C[C@H](C)c1ccccc1: 0